# Computed reaction energies (isolated molecules, 298.15 K, ±0.6 kcal/mol)

reaction	type	reaction enthalpy (kcal/mol)	Gibbs energy of reaction (kcal/mol)	log10 K
CCC=NC(=O)CO + ClCl = CCC=NC(=O)C(O)Cl + Cl	chlorination of a saturated carbon	-30.4	-29.2	21.4
CCC=NC(=O)CO + [H][H] = CCCNC(=O)CO	hydrogenation of the C=N bond	-32.0	-23.5	17.2
CCC=NC(=O)CO = CCC=NC(=O)C=O + [H][H]	loss of hydrogen from the alcohol	25.4	16.4	-12.1
CCC=NC(=O)CO + ClCl = CC(Cl)C=NC(=O)CO + Cl	chlorination of a saturated carbon	-28.1	-27.6	20.2
CCC=NC(=O)CO + C = CC + CC=NC(=O)CO	exchange of groups with methane	2.8	1.9	-1.4
CCC=NC(=O)CSC + C = CCC=NC=O + CCSC	exchange of groups with methane	11.6	9.1	-6.7
CCC=NC(=O)CSC + [H][H] = CCCNC(=O)CSC	hydrogenation of the C=N bond	-33.3	-24.1	17.7
CCC=NC(=O)CSC + OO = CCC=NC(=O)CS(C)=O + O	oxidation of the sulfur atom with hydrogen peroxide	-52.2	-50.2	36.8
CCC=NC(=O)CSC + ClCl = CSCC(=O)N=CC(C)Cl + Cl	chlorination of a saturated carbon	-28.5	-27.7	20.3
CCC=NC(=O)CSC + ClCl = CCC=NC(=O)CSCCl + Cl	chlorination of a saturated carbon	-26.4	-25.3	18.6
CCCC(=O)N=C[Si](C)(C)C + C = CC(=O)N=C[Si](C)(C)C + CCC	exchange of groups with methane	3.0	0.4	-0.3
CCCC(=O)N=C[Si](C)(C)C + C = CC + CCC(=O)N=C[Si](C)(C)C	exchange of groups with methane	2.6	1.6	-1.2
CCCC(=O)N=C[Si](C)(C)C + [H][H] = CCCC(=O)NC[Si](C)(C)C	hydrogenation of the C=N bond	-35.7	-27.0	19.8
CCCC(=O)N=C[Si](C)(C)C + ClCl = C[Si](C)(C)C=NC(=O)CCCCl + Cl	chlorination of a saturated carbon	-28.9	-28.7	21.1
CCCC(=O)N=C[Si](C)(C)C + ClCl = CC(Cl)CC(=O)N=C[Si](C)(C)C + Cl	chlorination of a saturated carbon	-31.4	-30.8	22.6